**Conformers of CC(=O)Nc1occ2nccc(C(C)=O)c12, calculated (gas phase, atoms numbered as in the SMILES, hydrogens last, machine-learned potential, ±0.4 kJ/mol)**

conformer: shape | relative energy (kJ/mol)
1: C1-C2-N4-C5 175°; C2-N4-C5-O6 47°; C11-C12-C13-C14 -13°; hydrogen bond N4-H···O15 1.92 Å | 0.0
2: C1-C2-N4-C5 175°; C2-N4-C5-O6 43°; C11-C12-C13-C14 -12°; hydrogen bond N4-H···O15 1.91 Å | 0.0
3: C1-C2-N4-C5 -178°; C2-N4-C5-O6 0°; C11-C12-C13-C14 1°; hydrogen bond N4-H···O15 1.84 Å | 1.1
4: C1-C2-N4-C5 170°; C2-N4-C5-O6 133°; C11-C12-C13-C14 -45° | 2.5
5: C1-C2-N4-C5 0°; C2-N4-C5-O6 5°; C11-C12-C13-C14 -2°; hydrogen bond N4-H···O15 1.86 Å | 2.6